Conformers (calculated, isolated molecules, atoms numbered as in the SMILES, hydrogens last, from a machine-learned potential, ±0.1 kcal/mol):

O[C@@H]1CCC[C@@H]1c1ccccc1

| conformer | shape | energy above the lowest (kcal/mol) |
| --- | --- | --- |
| 1 | H13-O1-C2-C3 173°; C5-C6-C7-C8 146° | 0.00 |
| 2 | H13-O1-C2-C3 67°; C5-C6-C7-C8 157° | 1.23 |
| 3 | H13-O1-C2-C3 -63°; C5-C6-C7-C8 -53° | 1.92 |
| 4 | H13-O1-C2-C3 -61°; C5-C6-C7-C8 -153° | 3.07 |

OC[C@@H]1CCC[C@@H]1CO

| conformer | shape | energy above the lowest (kcal/mol) |
| --- | --- | --- |
| 1 | H10-O1-C2-C3 -177°; O1-C2-C3-C4 -168°; C6-C7-C8-O9 -179°; C7-C8-O9-H23 74°; hydrogen bond O9-H···O1 2.03 Å | 0.00 |
| 2 | H10-O1-C2-C3 -71°; O1-C2-C3-C4 52°; C6-C7-C8-O9 -56°; C7-C8-O9-H23 -75°; hydrogen bond O9-H···O1 1.90 Å | 0.48 |
| 3 | H10-O1-C2-C3 171°; O1-C2-C3-C4 177°; C6-C7-C8-O9 165°; C7-C8-O9-H23 26°; hydrogen bond O9-H···O1 1.94 Å | 0.89 |
| 4 | H10-O1-C2-C3 -180°; O1-C2-C3-C4 53°; C6-C7-C8-O9 -60°; C7-C8-O9-H23 -76°; hydrogen bond O9-H···O1 1.96 Å | 1.24 |
| 5 | H10-O1-C2-C3 -173°; O1-C2-C3-C4 62°; C6-C7-C8-O9 -48°; C7-C8-O9-H23 -28°; hydrogen bond O9-H···O1 1.90 Å | 2.31 |

OC[C@@H]1CCC[C@H]1CO

| conformer | shape | energy above the lowest (kcal/mol) |
| --- | --- | --- |
| 1 | H10-O1-C2-C3 178°; O1-C2-C3-C4 -169°; C6-C7-C8-O9 -168°; C7-C8-O9-H23 -61°; hydrogen bond O9-H···O1 1.86 Å | 0.00 |
| 2 | H10-O1-C2-C3 -64°; O1-C2-C3-C4 -179°; C6-C7-C8-O9 -173°; C7-C8-O9-H23 -63° | 0.58 |
| 3 | H10-O1-C2-C3 76°; O1-C2-C3-C4 75°; C6-C7-C8-O9 -171°; C7-C8-O9-H23 180°; hydrogen bond O1-H···O9 2.15 Å | 1.35 |
| 4 | H10-O1-C2-C3 -170°; O1-C2-C3-C4 76°; C6-C7-C8-O9 -177°; C7-C8-O9-H23 23°; hydrogen bond O9-H···O1 2.20 Å | 2.55 |
| 5 | H10-O1-C2-C3 -68°; O1-C2-C3-C4 57°; C6-C7-C8-O9 -180°; C7-C8-O9-H23 178° | 2.97 |

OC[C@@H]1CCC[C@@H]1Cc1ccccc1

| conformer | shape | energy above the lowest (kcal/mol) |
| --- | --- | --- |
| 1 | H15-O1-C2-C3 -75°; O1-C2-C3-C4 -177°; C6-C7-C8-C9 165°; C7-C8-C9-C10 123° | 0.00 |
| 2 | H15-O1-C2-C3 175°; O1-C2-C3-C4 178°; C6-C7-C8-C9 63°; C7-C8-C9-C10 73° | 0.28 |
| 3 | H15-O1-C2-C3 -175°; O1-C2-C3-C4 60°; C6-C7-C8-C9 64°; C7-C8-C9-C10 -96° | 0.78 |
| 4 | H15-O1-C2-C3 46°; O1-C2-C3-C4 -177°; C6-C7-C8-C9 175°; C7-C8-C9-C10 125° | 1.03 |
| 5 | H15-O1-C2-C3 -177°; O1-C2-C3-C4 -63°; C6-C7-C8-C9 67°; C7-C8-C9-C10 80° | 1.27 |

OC[C@@H]1CCC[C@H]1F

| conformer | shape | energy above the lowest (kcal/mol) |
| --- | --- | --- |
| 1 | H9-O1-C2-C3 -180°; O1-C2-C3-C4 63° | 0.00 |
| 2 | H9-O1-C2-C3 -74°; O1-C2-C3-C4 66° | 0.61 |
| 3 | H9-O1-C2-C3 63°; O1-C2-C3-C4 174° | 0.81 |
| 4 | H9-O1-C2-C3 -43°; O1-C2-C3-C4 -174° | 0.92 |
| 5 | H9-O1-C2-C3 177°; O1-C2-C3-C4 -67° | 1.66 |

OC[C@@H]1CCC[C@H]1S

| conformer | shape | energy above the lowest (kcal/mol) |
| --- | --- | --- |
| 1 | H9-O1-C2-C3 -52°; O1-C2-C3-C4 -168°; C6-C7-S8-H20 63° | 0.00 |
| 2 | H9-O1-C2-C3 -176°; O1-C2-C3-C4 63°; C6-C7-S8-H20 -168° | 0.87 |
| 3 | H9-O1-C2-C3 87°; O1-C2-C3-C4 64°; C6-C7-S8-H20 65° | 0.92 |
| 4 | H9-O1-C2-C3 180°; O1-C2-C3-C4 176°; C6-C7-S8-H20 179° | 0.96 |
| 5 | H9-O1-C2-C3 35°; O1-C2-C3-C4 169°; C6-C7-S8-H20 58° | 1.21 |